Heats of reaction (computed, isolated molecules, 298.15 K, ±3 kJ/mol)

reaction: reaction enthalpy (kJ/mol) | ΔG (kJ/mol) | log10 K
- CC(C)c1cccnc1CCl + nitric acid, O[N+](=O)[O-] ⇌ CC(C)c1c([N+](=O)[O-])ccnc1CCl + water, O: -96.8 | -89.6 | 15.7
- CC(C)c1cccnc1CCl + methane, C ⇌ ethane, CC + CCc1cccnc1CCl: 15.2 | 10.3 | -1.8
- CC(C)c1cccnc1CN + chlorine, ClCl ⇌ CC(CCl)c1cccnc1CN + hydrogen chloride, Cl: -122.6 | -119.9 | 21.0
- CC(C)c1cccnc1CN + methane, C ⇌ ethane, CC + CCc1cccnc1CN: 13.8 | 7.5 | -1.3
- CC(C)c1cccnc1N(C)C + chlorine, ClCl ⇌ CC(C)c1ccc(Cl)nc1N(C)C + hydrogen chloride, Cl: -131.4 | -129.8 | 22.7
- CC(C)c1cccnc1N(C)C + methane, C ⇌ propane, CCC + Cc1cccnc1N(C)C: 11.5 | 3.3 | -0.6
- CC(C)c1cccnc1Oc1ccccc1 + nitric acid, O[N+](=O)[O-] ⇌ CC(C)c1cc([N+](=O)[O-])cnc1Oc1ccccc1 + water, O: -125.6 | -119.4 | 20.9
- CC(C)c1cccnc1Oc1ccccc1 + chlorine, ClCl ⇌ CC(C)c1ccc(Cl)nc1Oc1ccccc1 + hydrogen chloride, Cl: -126.2 | -124.2 | 21.8
- CC(C)c1cccnc1S + chlorine, ClCl ⇌ CC(C)c1ccc(Cl)nc1S + hydrogen chloride, Cl: -128.0 | -126.2 | 22.1
- CC(C)c1cccnc1S + chlorine, ClCl ⇌ CC(C)c1cc(Cl)cnc1S + hydrogen chloride, Cl: -117.2 | -116.0 | 20.3
- CC(C)c1ncccc1-c1cccs1 + nitric acid, O[N+](=O)[O-] ⇌ CC(C)c1ncccc1-c1ccc([N+](=O)[O-])s1 + water, O: -112.3 | -105.2 | 18.4
- CC(C)c1ncccc1-c1cccs1 + chlorine, ClCl ⇌ CC(C)(Cl)c1ncccc1-c1cccs1 + hydrogen chloride, Cl: -117.1 | -111.1 | 19.5
- CC(C)c1ncccc1Br + nitric acid, O[N+](=O)[O-] ⇌ CC(C)c1nccc([N+](=O)[O-])c1Br + water, O: -92.0 | -86.5 | 15.2
- CC(C)c1ncccc1Br + chlorine, ClCl ⇌ CC(C)(Cl)c1ncccc1Br + hydrogen chloride, Cl: -112.9 | -107.4 | 18.8
- CC(C)c1ncccc1C(=O)O + nitric acid, O[N+](=O)[O-] ⇌ CC(C)c1nc([N+](=O)[O-])ccc1C(=O)O + water, O: -118.5 | -113.0 | 19.8
- CC(C)c1ncccc1C(=O)O + methanol, CO ⇌ COC(=O)c1cccnc1C(C)C + water, O: -21.3 | -16.3 | 2.9
- CC(C)c1ncccc1CCO + nitric acid, O[N+](=O)[O-] ⇌ CC(C)c1nccc([N+](=O)[O-])c1CCO + water, O: -108.4 | -102.7 | 18.0
- CC(C)c1ncccc1CCO + chlorine, ClCl ⇌ CC(C)c1ncccc1C(Cl)CO + hydrogen chloride, Cl: -124.0 | -120.7 | 21.1
- CC(C)c1ncccc1S(C)(=O)=O + chlorine, ClCl ⇌ CC(C)c1ncc(Cl)cc1S(C)(=O)=O + hydrogen chloride, Cl: -115.6 | -113.9 | 20.0
- CC(C)c1ncccc1S(C)(=O)=O + chlorine, ClCl ⇌ CC(C)c1nccc(Cl)c1S(C)(=O)=O + hydrogen chloride, Cl: -88.3 | -85.0 | 14.9
- 3-ethylpyridine, CCc1cccnc1 + chlorine, ClCl ⇌ CCc1cnccc1Cl + hydrogen chloride, Cl: -125.8 | -122.2 | 21.4
- 3-ethylpyridine, CCc1cccnc1 + nitric acid, O[N+](=O)[O-] ⇌ CCc1cnccc1[N+](=O)[O-] + water, O: -112.0 | -104.2 | 18.3
- CCc1cccnc1-c1ccc(N)cc1 + chlorine, ClCl ⇌ CC(Cl)c1cccnc1-c1ccc(N)cc1 + hydrogen chloride, Cl: -128.4 | -125.6 | 22.0
- CCc1cccnc1-c1ccc(N)cc1 + methane, C ⇌ ethane, CC + Cc1cccnc1-c1ccc(N)cc1: 8.7 | 4.3 | -0.8